Tautomeric equilibria, computed (gas phase, 298.15 K, ±0.3 to 0.9 kcal/mol)

| tautomer A | tautomer B | ΔH (A to B) (kcal/mol) | ΔG (A to B) (kcal/mol) |
| --- | --- | --- | --- |
| O=C1CCCC1Br | OC1=CCCC1Br | 8.6 | 8.7 |
| O=C1CCCC1Br | OC1=C(Br)CCC1 | 8.3 | 8.3 |
| ON=Cc1nnn(CC(O)NCc2ccc3nc[nH]c3c2)n1 | O=NCc1nnn(CC(O)NCc2ccc3nc[nH]c3c2)n1 | 18.3 | 17.2 |
| ON=Cc1nnn(CC(O)NCc2ccc3nc[nH]c3c2)n1 | ON=C=C1N=NN(CC(O)NCc2ccc3[nH]cnc3c2)N1 | 64.2 | 63.1 |
| ON=Cc1nnn(CC(O)NCc2ccc3nc[nH]c3c2)n1 | ON=C=C1N=NN(CC(O)NCc2ccc3nc[nH]c3c2)N1 | 60.7 | 60.4 |
| C#Cc1nc(O)cc(C(C)(C)C)n1 | C#CC1=NC(=O)CC(C(C)(C)C)=N1 | 22.6 | 21.8 |
| C#Cc1nc(O)cc(C(C)(C)C)n1 | C#Cc1nc(=O)cc(C(C)(C)C)[nH]1 | 8.9 | 8.4 |
| C#Cc1nc(O)cc(C(C)(C)C)n1 | C#Cc1nc(C(C)(C)C)cc(=O)[nH]1 | -0.8 | -0.9 |